## Calculated vibrations of C#Cc1cc(Br)nc(C(C)C)n1, C9H9BrN2 (isolated molecules, harmonic)

Frequencies (harmonic, cm-1): 21, 89, 110, 124, 127, 171, 228, 254, 280, 294, 300, 326, 360, 450, 484, 561, 617, 635, 664, 665, 697, 815, 828, 876, 881, 939, 960, 981, 998, 1080, 1137, 1157, 1200, 1207, 1298, 1326, 1357, 1399, 1400, 1426, 1442, 1495, 1499, 1509, 1523, 1567, 1598, 2177, 3038, 3040, 3082, 3116, 3119, 3123, 3129, 3240, 3462
Zero-point energy: 99.9 kcal/mol
Entropy at 298.15 K (vibrations below 60 cm^-1 counted as 60): 460.9 J/(mol K)
Rotational constants (GHz): 0.692, 0.515, 0.315